# Deprotonation enthalpies of CCNC(=O)C(CNC(C)=O)OC(C)=O, calculated (isolated molecules, 298.15 K, ±0.03 eV)

ion formed: atom, deprotonation enthalpy (eV)
CC[N-]C(=O)C(CNC(C)=O)OC(C)=O: N, 14.888
CCNC(=O)C(C[N-]C(C)=O)OC(C)=O: N, 14.911
[CH2-]C(=O)OC(CNC(C)=O)C(=O)NCC: C, 15.197
[CH2-]C(=O)NCC(OC(C)=O)C(=O)NCC: C, 15.656
CCNC(=O)[C-](CNC(C)=O)OC(C)=O: C, 15.730